Electron affinities of radicals, computed (gas phase, 298.15 K, machine-learned potential, ±0.5 kcal/mol)

radical	anion	electron affinity (kcal/mol)
CP(C)C#CC[NH]	CP(C)C#CC[NH-]	25.8
CP(C)CC#CC([NH])=O	CP(C)CC#CC([NH-])=O	73.5
[CH2]S(=O)(=O)C#CCC(F)F	[CH2-]S(=O)(=O)C#CCC(F)F	62.6
[CH2]S(=O)(=O)C#CCCl	[CH2-]S(=O)(=O)C#CCCl	63.9
[CH2]S(=O)(=O)CC#COc1ccccc1	[CH2-]S(=O)(=O)CC#COc1ccccc1	58.7
CS(=O)(=O)[CH]C#COc1ccccc1	CS(=O)(=O)[CH-]C#COc1ccccc1	56.1
[CH2]S(=O)C#CCCC(=O)O	[CH2-]S(=O)C#CCCC(=O)O	48.2
CS(=O)C#CC[CH]C(=O)O	CS(=O)C#CC[CH-]C(=O)O	53.0
CS(=O)C#CCCC([O])=O	CS(=O)C#CCCC(=O)[O-]	90.8